# Calculated acidities of C#CCC1=CC1CN (isolated molecules, 298.15 K, ±1.9 kJ/mol)

ion formed        atom  deprotonation enthalpy (kJ/mol)
[C-]#CCC1=CC1CN   C     1554
C#CCC1=CC1C[NH-]  N     1647